## Bonds broken and formed, computed (isolated molecules, 298.15 K, bond dissociation enthalpies in kJ/mol, machine-learned potential, ±2 kJ/mol)

CS(=O)(=O)C=NC(=O)CC#N + Br → N#CCC(=O)Br + CS(=O)(=O)C=N: ΔH 22.0 kJ/mol
  broken: C-N in CS(=O)(=O)C=NC(=O)CC#N 320.5, Br-H in Br 364.7
  formed: C-Br in N#CCC(=O)Br 284.9, N-H in CS(=O)(=O)C=N 378.3